**Electron affinities of radicals (computed, isolated molecules, 298.15 K, ±0.5 kcal/mol)**

radical: anion; electron affinity (kcal/mol)
CS[CH]C(=O)CC#N: CS[CH-]C(=O)CC#N; 53.7
CSCC(=O)[CH]C#N: CSCC(=O)[CH-]C#N; 69.4